Electron affinities of radicals (calculated, gas phase, 298.15 K, ±0.019 eV):

radical: anion | electron affinity (eV)
- CCCC([O])=NC: CCCC([O-])=NC | 2.635